Tautomers, computed (isolated molecules, 298.15 K, ±0.4 kcal/mol):

tautomer A	tautomer B	ΔH (A to B) (kcal/mol)	ΔG (A to B) (kcal/mol)
CC(=O)NCNCS	C=C(O)NCNCS	25.7	26.4
CC(=O)NCNCS	CC(O)=NCNCS	12.2	12.8
CC(=O)C1COC(C)C1	CC(O)=C1COC(C)C1	9.5	9.7
CC(=O)C1COC(C)C1	C=C(O)C1COC(C)C1	11.3	12.0
CCCC(=O)N=CCO	CCC=C(O)N=CCO	13.2	13.3
O=C(O)CC#CCCl	OC(O)=CC#CCCl	15.5	15.7
COC(=O)C1CO1 (methoxycarbonyloxirane)	COC(O)=C1CO1	40.1	39.6
COC1CCCC1C=O	COC1CCCC1=CO	5.2	5.8
CC(=O)OC1CC1C=O	C=C(O)OC1CC1C=O	26.3	27.1
CC(=O)OC1CC1C=O	CC(=O)OC1CC1=CO	16.4	17.1
CC(=O)OC1CC1C=O	C=C(O)OC1CC1=CO	45.7	46.4
Nc1c[nH]c(O)c1	NC1=CNC(=O)C1	-9.8	-9.5
Nc1c[nH]c(O)c1	N=C1C=C(O)NC1	3.3	4.4
Nc1c[nH]c(O)c1	NC1=CC(O)=NC1	-6.0	-4.9
Nc1c[nH]c(O)c1	N=C1CN=C(O)C1	-2.7	-2.0
CC(C)C(N)C[N+](=O)[O-]	CC(C)C(N)C=[N+]([O-])O	11.6	11.4
C=CCC(F)=NO	C=CCC(F)N=O	17.4	17.4
O=C1CC(O)CN1	OC1=NCC(O)C1	11.3	11.4
O=C1CC(O)CN1	OC1=CC(O)CN1	23.5	23.5
CSCC(=O)C(=O)CN	CSC=C(O)C(O)=CN	8.6	9.2
CSCC(=O)C(=O)CN	CSCC(O)=C(O)C=N	4.0	5.9
CSCC(=O)C(=O)CN	CSC=C(O)C(=O)CN	1.8	2.5
CSCC(=O)C(=O)CN	CSCC(=O)C(O)C=N	4.2	5.3